Computed positions (pm), relaxed molecules. Atoms in the order of the SMILES, hydrogens last

# C=C[C@H](CN)N/C=C/[N+](=O)[O-]

{"atoms": ["C", "C", "C", "C", "N", "N", "C", "C", "N", "O", "O", "H", "H", "H", "H", "H", "H", "H", "H", "H", "H", "H"],
 "positions": [[89.6, -188.4, 60.1], [131.1, -62.8, 72.8], [46.0, 59.8, 50.7], [28.8, 137.3, 181.5], [-59.8, 62.6, 270.1], [-85.3, 31.4, -1.4], [-110.5, 0.7, -129.9], [-19.1, -6.9, -228.9], [-63.5, -35.7, -361.5], [-183.1, -54.1, -383.2], [23.6, -40.7, -448.2], [156.3, -271.4, 78.6], [-11.4, -211.3, 29.1], [233.6, -42.4, 102.2], [97.6, 125.2, -20.3], [-18.3, 233.0, 159.3], [128.0, 157.2, 223.4], [-84.7, 117.8, 350.8], [-14.1, -21.2, 303.5], [-158.2, 22.9, 67.3], [-214.1, -17.7, -155.2], [87.3, 4.7, -220.6]]}

# COC(=O)C/C(O)=C\C=O

{"atoms": ["C", "O", "C", "O", "C", "C", "O", "C", "C", "O", "H", "H", "H", "H", "H", "H", "H", "H"],
 "positions": [[-204.0, 56.7, 270.2], [-82.4, 29.5, 198.6], [-95.1, 22.0, 66.8], [-201.5, 36.9, 10.0], [37.3, -6.4, 1.7], [37.7, -18.5, -148.7], [-77.2, -4.0, -215.1], [150.6, -43.7, -218.8], [281.4, -61.3, -159.1], [307.8, -56.0, -39.9], [-245.5, 151.9, 238.2], [-276.4, -22.2, 252.0], [-175.7, 60.0, 374.5], [108.0, 70.8, 32.5], [78.5, -97.1, 45.9], [-148.3, 14.2, -150.7], [142.6, -51.2, -326.3], [362.1, -81.3, -231.6]]}

# CC(=O)O/C=C(\C)c1ccc(Cl)cc1

{"atoms": ["C", "C", "O", "O", "C", "C", "C", "C", "C", "C", "C", "Cl", "C", "C", "H", "H", "H", "H", "H", "H", "H", "H", "H", "H", "H"],
 "positions": [[-206.9, 382.8, 180.8], [-157.1, 242.0, 190.5], [-164.9, 170.7, 286.6], [-100.6, 204.2, 72.4], [-51.3, 75.3, 65.3], [7.2, 32.1, -46.7], [26.6, 121.0, -166.0], [56.9, -106.9, -53.0], [167.0, -138.8, -133.0], [216.6, -268.5, -139.5], [154.8, -368.4, -65.9], [215.1, -530.5, -73.7], [44.0, -340.3, 13.1], [-4.4, -210.4, 18.5], [-127.1, 448.1, 146.3], [-243.2, 414.9, 277.8], [-287.4, 387.4, 107.6], [-63.2, 17.3, 155.4], [-2.9, 69.6, -257.4], [-31.8, 212.1, -156.4], [131.4, 149.6, -176.8], [216.0, -61.5, -190.4], [302.2, -292.0, -201.0], [-4.3, -419.6, 68.2], [-92.6, -189.9, 77.5]]}